Bond dissociation enthalpies of COC(=O)C(O)C(O)C=O (computed, gas phase, 298.15 K, ±0.5 kcal/mol)

bond,radicals formed,bond dissociation enthalpy (kcal/mol)
C-C,COC(=O)[CH]O + O=C[CH]O,56.5
C-C,COC(=O)C(O)[CH]O + formyl radical ([CH]=O),79.6
C-H,COC(=O)C(O)[C](O)C=O + hydrogen atom ([H]),81.0
C-H,COC(=O)[C](O)C(O)C=O + hydrogen atom ([H]),86.3
C-C,CO[C]=O + O=CC(O)[CH]O,88.4
C-O,COC(=O)C(O)[CH]C=O + hydroxyl radical ([OH]),90.0
C-O,COC(=O)[CH]C(O)C=O + hydroxyl radical ([OH]),90.6
C-O,methyl radical ([CH3]) + [O]C(=O)C(O)C(O)C=O,90.8
C-H,COC(=O)C(O)C(O)[C]=O + hydrogen atom ([H]),91.1
C-H,[CH2]OC(=O)C(O)C(O)C=O + hydrogen atom ([H]),100.4
C-O,methoxy radical (C[O]) + O=[C]C(O)C(O)C=O,102.1
O-H,COC(=O)C(O)C([O])C=O + hydrogen atom ([H]),109.5
O-H,COC(=O)C([O])C(O)C=O + hydrogen atom ([H]),110.5